Calculated positions (Å) and forces (eV/Å, ±0.009), a distorted molecule. Atoms in the order of the SMILES, hydrogens last

C#C[C@H](C=O)CN

Energy above the relaxed shape: 0.327 eV

C1: at (-1.341, 1.985, 1.513); force (-3.551, 5.041, 2.475)
C2: at (-0.705, 1.106, 1.115); force (3.651, -4.817, -2.540)
C3: at (0.133, 0.030, 0.505); force (-0.258, 0.955, 1.647)
C4: at (1.438, 0.625, 0.101); force (1.890, 0.279, -3.065)
O5: at (1.922, 0.506, -1.047); force (-1.236, 0.157, 2.604)
C6: at (-0.564, -0.690, -0.596); force (-0.176, -0.487, -0.349)
N7: at (0.233, -1.879, -0.952); force (-1.467, 0.057, 0.702)
H8: at (-1.905, 2.808, 1.935); force (0.378, -0.666, -0.372)
H9: at (0.389, -0.667, 1.316); force (-0.135, -0.099, -0.152)
H10: at (2.012, 1.217, 0.833); force (-0.291, -0.179, 0.134)
H11: at (-0.729, 0.014, -1.420); force (0.022, -0.131, -0.029)
H12: at (-1.552, -0.979, -0.208); force (0.374, -0.180, -0.292)
H13: at (0.975, -1.627, -1.551); force (0.959, 0.532, -0.606)
H14: at (-0.362, -2.474, -1.496); force (-0.160, -0.462, -0.158)